Geometry (computed, isolated molecules, Å, at the energy minimum)

C=CC/C=C\C(=O)CC1CC1, C10H14O:

25
C=CC/C=C\C(=O)CC1CC1 C10H14O
H 0.67 1.93 -2.23
C 1.16 3.28 -0.57
C 0.42 -0.02 -0.22
C -0.18 -2.27 0.71
C 0.70 -1.27 0.54
H -1.84 -3.37 -0.02
C -2.54 -1.80 1.24
C 2.37 3.11 -1.45
H -1.69 -1.74 -0.70
H 3.32 2.92 -0.98
C 1.32 2.03 -1.38
H 2.27 0.94 0.20
H 2.24 0.08 -1.31
H -3.56 -3.60 1.65
C -3.45 -2.55 1.87
H -2.44 -0.75 1.46
O -0.70 0.37 -0.47
H -4.11 -2.12 2.61
H 0.41 3.99 -0.87
H 1.70 -1.37 0.94
C 1.65 0.75 -0.67
H 1.31 3.20 0.50
C -1.59 -2.33 0.20
H 0.15 -3.12 1.29
H 2.42 3.70 -2.35

Rotational constants (GHz): 3.138, 0.430, 0.398

C=CC/C=C\C(=O)COc1ccccc1, C13H14O2:

29
C=CC/C=C\C(=O)COc1ccccc1 C13H14O2
H 3.44 1.29 -0.26
H -1.54 0.54 0.64
H -1.93 -2.84 -1.05
C -1.07 -1.95 -2.77
H -0.05 -1.91 -2.42
C -0.48 -1.36 0.82
H 0.99 -1.42 2.38
C -2.13 -2.00 -1.71
C 0.77 2.53 2.24
C 1.65 3.43 1.65
C -1.32 -1.95 -4.08
C 0.86 1.18 1.92
H 3.30 3.70 0.30
H -0.69 -1.48 2.93
O -0.05 0.37 2.54
H 0.02 2.85 2.94
C 1.82 0.73 1.02
C -0.01 -1.00 2.23
H -2.34 -1.99 -4.45
H -2.79 0.06 -1.31
C 2.69 1.65 0.44
C -2.14 -0.72 -0.92
C 2.62 2.99 0.75
O -0.08 -2.40 0.33
C -1.42 -0.43 0.17
H -3.10 -2.14 -2.18
H 1.58 4.48 1.91
H -0.53 -1.90 -4.81
H 1.90 -0.32 0.75

Rotational constants (GHz): 1.017, 0.316, 0.279

C=CC/C=C\C(=O)Cc1ccc(C#N)cc1, C14H13NO:

29
C=CC/C=C\C(=O)Cc1ccc(C#N)cc1 C14H13NO
H 0.74 -1.72 -0.14
H 4.33 0.82 1.40
H 0.82 0.98 -2.67
H -3.19 -0.36 0.28
H 1.68 -0.51 -2.22
C 3.41 1.18 0.96
C -0.31 -0.31 -1.43
C -4.50 -1.89 0.90
C -2.67 -2.21 -0.78
O -1.36 0.21 -1.76
C 1.60 2.78 0.94
H 1.12 3.65 1.36
C -3.48 -1.40 0.18
C 1.02 0.28 -1.86
C 1.04 2.12 -0.15
H -5.05 -1.26 1.58
C 1.66 0.99 -0.69
C -0.23 -1.50 -0.56
H 3.33 -0.34 -0.54
H 0.12 2.48 -0.58
H -3.10 -3.21 -0.87
C 3.37 2.98 2.62
H -2.68 -1.73 -1.76
N 3.84 3.53 3.53
H -4.80 -2.92 0.81
C 2.85 0.53 -0.13
H -1.05 -3.17 0.37
C -1.25 -2.33 -0.29
C 2.79 2.31 1.50

Rotational constants (GHz): 1.011, 0.225, 0.207

C=CC/C=C\C(=O)Cc1cccs1, C11H12OS:

25
C=CC/C=C\C(=O)Cc1cccs1 C11H12OS
H 0.06 1.95 -2.35
C -1.98 -0.65 -2.68
C -0.37 0.37 1.94
C -0.63 0.37 0.63
C 0.11 1.15 -0.38
H -2.63 -2.56 -3.58
H -1.47 -0.21 0.26
H 2.03 0.01 4.82
H -0.99 -0.25 2.57
C 2.48 -0.22 3.86
C -0.57 1.30 -1.74
H 0.98 2.02 2.10
H -0.09 -3.15 -3.87
S 0.54 -1.02 -2.87
C -0.50 -2.25 -3.44
C 0.74 1.11 2.64
H 2.42 -0.00 1.77
O 1.20 1.65 -0.18
C -0.79 -0.03 -2.40
C 1.97 0.24 2.72
H -2.94 -0.19 -2.46
H 0.41 1.36 3.65
H 3.36 -0.85 3.86
H -1.54 1.78 -1.60
C -1.82 -1.92 -3.28

Rotational constants (GHz): 1.463, 0.326, 0.315